# Calculated geometry and vibrations (isolated molecules, Å, at the energy minimum)

## CC(=O)[C@@]1(O)CCO[C@H]1Cl, C6H9ClO3

19
CC(=O)[C@@]1(O)CCO[C@H]1Cl C6H9ClO3
H -0.400 -0.795 -2.251
C -0.714 -0.655 -1.222
H -0.735 2.299 0.361
H 0.631 -0.811 1.793
H 0.673 2.164 1.409
C 0.351 2.310 0.376
H 0.730 3.259 0.011
O 1.813 1.390 -1.257
H -0.319 -2.801 0.851
C -0.920 -1.907 0.704
O -1.210 -1.821 -0.706
C 0.917 1.204 -0.460
O 1.514 -1.104 -0.570
H -1.859 -2.002 1.245
H 2.086 -0.612 -1.176
C 0.438 -0.242 -0.285
C -0.151 -0.637 1.059
Cl -2.017 0.626 -1.300
H -0.828 0.135 1.418

Harmonic vibrations (cm^-1): 63, 80, 116, 142, 180, 238, 283, 323, 364, 394, 435, 466, 506, 600, 642, 708, 756, 806, 883, 937, 977, 988, 1023, 1032, 1055, 1131, 1160, 1164, 1227, 1232, 1264, 1296, 1325, 1328, 1395, 1405, 1437, 1470, 1483, 1491, 1530, 1759, 3049, 3080, 3091, 3130, 3133, 3153, 3155, 3175, 3721
Zero-point energy: 94.0 kcal/mol
Entropy at 298.15 K (vibrations below 60 cm^-1 counted as 60): 415.2 J/(mol K)
Rotational constants (GHz): 1.464, 1.130, 0.855

## CC(=O)[C@@]1(O)CCON1, C5H9NO3

18
CC(=O)[C@@]1(O)CCON1 C5H9NO3
C 1.378 0.707 -0.066
O -1.146 -0.961 1.245
C -1.802 -0.999 -0.021
H -0.050 -1.119 -1.259
H -2.723 -0.410 0.016
H 1.478 -1.171 0.966
H 0.176 2.526 -0.455
H 3.034 -0.308 0.781
H -2.034 -2.038 -0.234
O 1.954 1.733 -0.357
C -0.782 -0.373 -0.955
O -0.618 1.979 -0.343
C -0.152 0.702 -0.052
H -1.334 0.976 1.536
H -1.208 0.099 -1.836
C 2.090 -0.558 0.308
H 2.302 -1.124 -0.600
N -0.565 0.339 1.329

Harmonic vibrations (cm^-1): 69, 83, 121, 205, 260, 338, 393, 418, 439, 494, 523, 619, 630, 670, 776, 872, 900, 948, 961, 1003, 1031, 1040, 1075, 1107, 1134, 1198, 1226, 1254, 1304, 1323, 1365, 1400, 1429, 1459, 1479, 1487, 1492, 1517, 1772, 3023, 3052, 3085, 3132, 3136, 3154, 3168, 3431, 3666
Zero-point energy: 92.4 kcal/mol
Entropy at 298.15 K (vibrations below 60 cm^-1 counted as 60): 384.4 J/(mol K)
Rotational constants (GHz): 2.684, 1.440, 1.206

## CC(=O)[C@@]1(O)SC[C@@H]1O, C5H8O3S

17
CC(=O)[C@@]1(O)SC[C@@H]1O C5H8O3S
C -2.052 -0.954 -0.195
H -2.781 -1.713 0.070
H -1.784 -1.024 -1.246
C 0.387 1.060 -0.254
O 0.527 2.063 0.700
O 1.326 -0.424 1.375
H 0.963 -1.084 1.986
C -0.847 -1.100 0.680
H 1.146 1.727 1.359
H 1.382 1.359 -2.239
O -0.844 -1.771 1.692
H -2.488 0.032 -0.024
H -0.555 1.222 -0.775
C 0.441 -0.380 0.308
S 1.181 -0.944 -1.294
C 1.508 0.863 -1.282
H 2.490 1.067 -0.863

Harmonic vibrations (cm^-1): 66, 111, 128, 158, 220, 269, 353, 366, 424, 445, 471, 486, 527, 558, 630, 716, 728, 820, 940, 984, 994, 1020, 1062, 1113, 1137, 1170, 1210, 1260, 1291, 1348, 1399, 1416, 1442, 1477, 1485, 1491, 1755, 3050, 3087, 3105, 3129, 3161, 3172, 3662, 3768
Zero-point energy: 82.4 kcal/mol
Entropy at 298.15 K (vibrations below 60 cm^-1 counted as 60): 398.7 J/(mol K)
Rotational constants (GHz): 1.845, 1.244, 1.079

## CC(=O)[C@@]1(OC(=O)[C@@H]2[C@@H](S)[C@]2(F)C(C)(C)C)CCNC1, C14H22FNO3S

42
CC(=O)[C@@]1(OC(=O)[C@@H]2[C@@H](S)[C@]2(F)C(C)(C)C)CCNC1 C14H22FNO3S
H -1.044 -2.975 0.555
C 3.116 3.127 0.717
H -4.287 0.780 0.379
H 3.614 2.792 1.628
H 1.997 2.597 -1.767
H -3.678 -3.532 -0.839
H -3.266 -1.352 -2.141
H 0.948 3.682 -0.850
H 0.423 2.029 -1.171
C 1.782 -0.523 0.088
C -2.220 -1.654 -2.047
H -1.637 -1.134 -2.802
O -0.193 -0.681 1.440
C -3.759 -0.163 0.478
C 1.289 2.650 -0.941
C 0.342 -0.742 0.361
C 2.503 0.811 0.182
F 3.520 0.842 -0.752
H 1.330 1.968 2.451
C -1.991 -2.599 0.173
O -0.306 -1.080 -0.771
H -2.288 -4.604 -0.701
C -2.395 -0.030 -0.146
H -1.179 -3.364 -2.313
H 3.851 3.157 -0.086
C 1.940 2.209 0.370
H 2.190 -0.025 2.167
H 0.615 3.334 1.604
C -1.715 -1.309 -0.625
H -4.338 -0.972 0.035
C 2.715 -0.214 1.240
H 0.018 1.712 1.289
H 2.746 4.138 0.883
O -1.875 1.047 -0.322
H -3.630 -0.386 1.538
S 4.265 -1.053 1.498
H 2.180 -1.128 -0.715
C 0.913 2.291 1.497
H 4.879 -0.538 0.427
N -2.148 -3.101 -2.177
H -2.638 -2.435 1.030
C -2.588 -3.572 -0.863

Harmonic vibrations (cm^-1): 22, 40, 45, 56, 61, 90, 99, 117, 134, 161, 167, 185, 188, 201, 216, 244, 255, 272, 273, 279, 297, 306, 320, 357, 368, 371, 393, 407, 446, 459, 482, 505, 576, 584, 629, 637, 659, 717, 751, 787, 801, 848, 857, 866, 910, 932, 953, 955, 961, 963, 967, 969, 972, 985, 991, 1005, 1033, 1042, 1059, 1063, 1081, 1090, 1107, 1132, 1150, 1157, 1195, 1217, 1238, 1244, 1258, 1280, 1294, 1298, 1314, 1336, 1350, 1366, 1376, 1394, 1403, 1411, 1437, 1463, 1469, 1474, 1485, 1488, 1490, 1492, 1492, 1497, 1512, 1514, 1519, 1531, 1770, 1782, 2714, 3034, 3036, 3043, 3045, 3045, 3047, 3092, 3107, 3110, 3114, 3120, 3124, 3124, 3132, 3141, 3146, 3163, 3164, 3178, 3186, 3504
Zero-point energy: 218.4 kcal/mol
Entropy at 298.15 K (vibrations below 60 cm^-1 counted as 60): 639.8 J/(mol K)
Rotational constants (GHz): 0.520, 0.197, 0.169